## Bonds broken and formed, computed (gas phase, 298.15 K, bond dissociation enthalpies in kJ/mol, from a machine-learned potential, ±3 kJ/mol)

CC(C)c1cccc(C(=O)NCC(=O)O)c1 + BrBr (bromine) -> CC(Br)c1cccc(C(=O)NCC(=O)O)c1 + CBr (bromomethane); broken C-C in CC(C)c1cccc(C(=O)NCC(=O)O)c1 321.0, Br-Br in BrBr (bromine) 192.5; formed C-Br in CC(Br)c1cccc(C(=O)NCC(=O)O)c1 245.5, C-Br in CBr (bromomethane) 293.5; ΔH 513.5 - 539.0 = -25.5 kJ/mol

CC(C)c1cccc(C(=O)NCC(F)(F)F)c1 + C (methane) -> CCNC(=O)c1cccc(C(C)C)c1 + FC(F)F (fluoroform); broken C-C in CC(C)c1cccc(C(=O)NCC(F)(F)F)c1 386.4, C-H in C (methane) 438.0; formed C-C in CCNC(=O)c1cccc(C(C)C)c1 348.2, C-H in FC(F)F (fluoroform) 446.1; ΔH 824.4 - 794.3 = 30.1 kJ/mol

CC(C)c1cccc(C(=O)NCC(N)=O)c1 + ClCl (chlorine) -> CC(C)c1cc(Cl)cc(C(=O)NCC(N)=O)c1 + Cl (hydrogen chloride); broken C-H in CC(C)c1cccc(C(=O)NCC(N)=O)c1 472.2, Cl-Cl in ClCl (chlorine) 242.0; formed C-Cl in CC(C)c1cc(Cl)cc(C(=O)NCC(N)=O)c1 404.3, H-Cl in Cl (hydrogen chloride) 431.1; ΔH 714.2 - 835.4 = -121.2 kJ/mol